# Conformers, calculated (isolated molecules, atoms numbered as in the SMILES, hydrogens last, ±0.004 eV)

## CCO[C@@H]1S[C@@H](N(C)C2(C=O)CCOCC2)[C@H]2SCC[C@H]21

| conformer | shape | ΔE (eV) |
| --- | --- | --- |
| 1 | C1-C2-O3-C4 180°; C2-O3-C4-S5 -70°; S5-C6-N7-C8 33°; C6-N7-C9-C10 -67°; N7-C9-C10-O11 117°; N7 on C9 equatorial; C10 on C9 axial | 0.000 |
| 2 | C1-C2-O3-C4 -179°; C2-O3-C4-S5 -70°; S5-C6-N7-C8 -173°; C6-N7-C9-C10 -170°; N7-C9-C10-O11 130°; N7 on C9 equatorial; C10 on C9 axial | 0.258 |
| 3 | C1-C2-O3-C4 178°; C2-O3-C4-S5 -71°; S5-C6-N7-C8 108°; C6-N7-C9-C10 -65°; N7-C9-C10-O11 -1°; N7 on C9 equatorial; C10 on C9 axial | 0.275 |
| 4 | C1-C2-O3-C4 169°; C2-O3-C4-S5 52°; S5-C6-N7-C8 -177°; C6-N7-C9-C10 81°; N7-C9-C10-O11 -151°; N7 on C9 equatorial; C10 on C9 axial | 0.301 |
| 5 | C1-C2-O3-C4 -176°; C2-O3-C4-S5 -71°; S5-C6-N7-C8 -171°; C6-N7-C9-C10 78°; N7-C9-C10-O11 64°; N7 on C9 equatorial; C10 on C9 axial | 0.359 |

## O=C(O)COC(=O)Cc1ccccc1

| conformer | shape | ΔE (eV) |
| --- | --- | --- |
| 1 | O1-C2-O3-H15 1°; O1-C2-C4-O5 -4°; C2-C4-O5-C6 -73°; C4-O5-C6-O7 -6°; O5-C6-C8-C9 179° | 0.000 |
| 2 | O1-C2-O3-H15 0°; O1-C2-C4-O5 3°; C2-C4-O5-C6 74°; C4-O5-C6-O7 3°; O5-C6-C8-C9 67° | 0.003 |
| 3 | O1-C2-O3-H15 2°; O1-C2-C4-O5 -172°; C2-C4-O5-C6 71°; C4-O5-C6-O7 4°; O5-C6-C8-C9 84° | 0.015 |
| 4 | O1-C2-O3-H15 3°; O1-C2-C4-O5 -168°; C2-C4-O5-C6 68°; C4-O5-C6-O7 4°; O5-C6-C8-C9 81° | 0.016 |
| 5 | O1-C2-O3-H15 -2°; O1-C2-C4-O5 170°; C2-C4-O5-C6 -72°; C4-O5-C6-O7 1°; O5-C6-C8-C9 77° | 0.024 |

## O=C(/C=C/c1ccccc1)CCc1ccccc1

| conformer | shape | ΔE (eV) |
| --- | --- | --- |
| 1 | O1-C2-C3-C4 -165°; C3-C4-C5-C6 16°; O1-C2-C11-C12 75°; C2-C11-C12-C13 71°; C11-C12-C13-C14 83° | 0.000 |
| 2 | O1-C2-C3-C4 -2°; C3-C4-C5-C6 164°; O1-C2-C11-C12 -93°; C2-C11-C12-C13 -63°; C11-C12-C13-C14 100° | 0.019 |
| 3 | O1-C2-C3-C4 -179°; C3-C4-C5-C6 5°; O1-C2-C11-C12 -1°; C2-C11-C12-C13 -180°; C11-C12-C13-C14 -88° | 0.032 |
| 4 | O1-C2-C3-C4 177°; C3-C4-C5-C6 4°; O1-C2-C11-C12 20°; C2-C11-C12-C13 75°; C11-C12-C13-C14 86° | 0.037 |
| 5 | O1-C2-C3-C4 1°; C3-C4-C5-C6 -1°; O1-C2-C11-C12 0°; C2-C11-C12-C13 -179°; C11-C12-C13-C14 94° | 0.037 |

## O=C(/C=C\c1ccccc1)CCc1ccccc1

| conformer | shape | ΔE (eV) |
| --- | --- | --- |
| 1 | O1-C2-C3-C4 131°; C3-C4-C5-C6 144°; O1-C2-C11-C12 -17°; C2-C11-C12-C13 -78°; C11-C12-C13-C14 86° | 0.000 |
| 2 | O1-C2-C3-C4 -132°; C3-C4-C5-C6 39°; O1-C2-C11-C12 34°; C2-C11-C12-C13 -180°; C11-C12-C13-C14 -76° | 0.063 |
| 3 | O1-C2-C3-C4 141°; C3-C4-C5-C6 -39°; O1-C2-C11-C12 66°; C2-C11-C12-C13 62°; C11-C12-C13-C14 -95° | 0.091 |
| 4 | O1-C2-C3-C4 148°; C3-C4-C5-C6 136°; O1-C2-C11-C12 127°; C2-C11-C12-C13 177°; C11-C12-C13-C14 102° | 0.102 |

## CO[C@@H]1CCC[C@H]1CO

| conformer | shape | ΔE (eV) |
| --- | --- | --- |
| 1 | C1-O2-C3-C4 -69°; C6-C7-C8-O9 -177°; C7-C8-O9-H23 -37°; hydrogen bond O9-H···O2 2.03 Å | 0.000 |
| 2 | C1-O2-C3-C4 49°; C6-C7-C8-O9 -179°; C7-C8-O9-H23 -48°; hydrogen bond O9-H···O2 2.07 Å | 0.096 |
| 3 | C1-O2-C3-C4 -70°; C6-C7-C8-O9 -62°; C7-C8-O9-H23 -175° | 0.099 |
| 4 | C1-O2-C3-C4 -70°; C6-C7-C8-O9 -62°; C7-C8-O9-H23 -69° | 0.103 |

## OB(O)[C@@H]1O[C@@H]1C(F)(F)F

| conformer | shape | ΔE (eV) |
| --- | --- | --- |
| 1 | H11-O1-B2-O3 2°; O1-B2-O3-H12 -177°; O1-B2-C4-O5 173°; O5-C6-C7-F8 -167° | 0.000 |
| 2 | H11-O1-B2-O3 -177°; O1-B2-O3-H12 179°; O1-B2-C4-O5 -14°; O5-C6-C7-F8 76° | 0.124 |
| 3 | H11-O1-B2-O3 -3°; O1-B2-O3-H12 176°; O1-B2-C4-O5 -35°; O5-C6-C7-F8 -43° | 0.168 |